Calculated electron affinities of radicals (isolated molecules, 298.15 K, ±0.5 kcal/mol):

| radical | anion | electron affinity (kcal/mol) |
| --- | --- | --- |
| C=CN1CC[CH]C1=O | C=CN1CC[CH-]C1=O | 39.7 |
| [C]#CC(C)CC(C)C | [C-]#CC(C)CC(C)C | 68.4 |
| [C]#CCOc1cccc(C(=O)OC)c1 | [C-]#CCOc1cccc(C(=O)OC)c1 | 80.2 |
| [O]CN1CCC(S)CC1 | [O-]CN1CCC(S)CC1 | 52.2 |
| OCN1CCC([S])CC1 | OCN1CCC([S-])CC1 | 51.8 |
| CC[CH]C(=O)CC(O)CC | CC[CH-]C(=O)CC(O)CC | 51.4 |
| CCCC(=O)[CH]C(O)CC | CCCC(=O)[CH-]C(O)CC | 51.5 |
| CCCC(=O)CC([O])CC | CCCC(=O)CC([O-])CC | 57.5 |
| [NH]Cc1c[nH]c2cc(-c3ccccc3)ccc12 | [NH-]Cc1c[nH]c2cc(-c3ccccc3)ccc12 | 22.6 |
| NCC1=C[N]c2cc(-c3ccccc3)ccc21 | NCc1c[n-]c2cc(-c3ccccc3)ccc12 | 60.5 |
| [C]#Cc1cc(CC)[nH]n1 | [C-]#Cc1cc(CC)[nH]n1 | 68.6 |
| C#CC1=N[N]C(CC)=C1 | C#Cc1cc(CC)[n-]n1 | 69.5 |